## Calculated conformers (gas phase, atoms numbered as in the SMILES, hydrogens last, from a machine-learned potential, ±0.4 kJ/mol)

### CC#C/C=C/C=C/C=C/P(C)C

conformer,shape,ΔE (kJ/mol)
1,C4-C5-C6-C7 180°; C6-C7-C8-C9 180°; C8-C9-P10-C11 131°,0.00
2,C4-C5-C6-C7 180°; C6-C7-C8-C9 -180°; C8-C9-P10-C11 -50°,11.84
3,C4-C5-C6-C7 180°; C6-C7-C8-C9 7°; C8-C9-P10-C11 -133°,13.26
4,C4-C5-C6-C7 179°; C6-C7-C8-C9 -26°; C8-C9-P10-C11 121°,13.29
5,C4-C5-C6-C7 -24°; C6-C7-C8-C9 180°; C8-C9-P10-C11 131°,13.83

### CC#C/C=C/C=C\C=C/P(C)C

conformer,shape,ΔE (kJ/mol)
1,C4-C5-C6-C7 180°; C6-C7-C8-C9 -180°; C8-C9-P10-C11 129°,0.00
2,C4-C5-C6-C7 180°; C6-C7-C8-C9 -180°; C8-C9-P10-C11 130°,0.02
3,C4-C5-C6-C7 180°; C6-C7-C8-C9 -179°; C8-C9-P10-C11 -130°,0.04